# Geometry, computed (isolated molecules, Å, at the energy minimum)

## O=C(O[C@@H](F)B(O)O)N(O)CSc1ccc(Cl)cc1, C9H10BClFNO5S

Rotational constants (GHz): 0.348, 0.302, 0.199

29
O=C(O[C@@H](F)B(O)O)N(O)CSc1ccc(Cl)cc1
C 0.5076 1.4615 0.6980
C -2.9232 -0.6574 -0.3328
F 1.6531 2.5838 -1.8562
S -0.6914 -0.8038 3.0402
C -1.2516 -1.0107 1.3712
C 1.2098 1.3202 -1.5324
H -1.0385 1.5792 2.6732
C -0.8122 -1.6973 -0.9045
N 0.8589 1.1864 2.0066
C -2.5155 -0.5602 0.9888
O 2.8822 -0.6244 -1.7063
O 1.8249 0.1310 -3.6784
C -0.1939 0.9608 2.9560
H 0.1325 1.3084 -1.6900
H -0.1633 -2.1410 -1.6459
B 2.0315 0.2143 -2.3466
H 0.1540 1.2089 3.9556
O 1.9860 0.3970 2.2265
O 1.4833 1.0981 -0.1605
H -3.1710 -0.1172 1.7252
H 1.6231 -0.4943 2.3752
H -3.8932 -0.2979 -0.6415
O -0.5225 2.0029 0.3943
H 2.9275 -0.4197 -0.7674
Cl -2.5598 -1.3253 -2.9207
H 2.3711 -0.5387 -4.0960
C -0.4107 -1.5902 0.4228
H 0.5642 -1.9550 0.7162
C -2.0628 -1.2192 -1.2705

## O=C(O[C@@H](F)C(=O)O)c1nnc(SCCl)c(O)c1C#C/C=N/O, C11H7ClFN3O6S

Rotational constants (GHz): 0.372, 0.117, 0.098

30
O=C(O[C@@H](F)C(=O)O)c1nnc(SCCl)c(O)c1C#C/C=N/O
N -0.2495 -1.6449 1.9117
H 0.8699 2.3451 -3.7253
H 3.3887 -2.2236 -0.6475
C 1.8121 -1.5050 0.0622
C 0.7466 -0.6185 -0.0457
H -3.6555 1.3372 1.6669
N -0.3772 3.3337 -2.4150
Cl 1.6090 -5.2565 -0.5820
C 1.7783 -2.4056 1.1406
C 0.3815 2.3558 -2.7569
C 2.1967 -5.0585 1.0844
H -1.0929 3.3113 -0.6409
F -2.6451 2.5952 2.8508
C -2.4860 2.7296 0.5070
O -2.2198 0.0859 -0.1251
C 0.5605 1.2855 -1.8434
C -2.6914 1.8344 1.7352
S 3.1221 -3.5416 1.3394
O -3.4104 3.1995 -0.0960
N 0.7884 -2.4698 2.0182
O -0.4490 4.2806 -3.4184
H -1.0772 4.9225 -3.0757
H 2.8668 -5.8811 1.3114
O 2.7984 -1.4756 -0.8319
C -1.4846 0.0989 0.8257
C -0.2582 -0.7564 0.9255
C 0.6826 0.3761 -1.0564
H 1.3366 -5.0600 1.7455
O -1.6430 0.8948 1.8886
O -1.1982 2.9108 0.2471

## O=C(O[C@@H](F)C(=O)O)c1nnc(SCCl)c(O)c1C#C/C=N\O, C11H7ClFN3O6S

Rotational constants (GHz): 0.223, 0.138, 0.089

30
O=C(O[C@@H](F)C(=O)O)c1nnc(SCCl)c(O)c1C#C/C=N\O
C 0.6464 -0.1677 -0.1575
C -1.4086 1.2616 -0.0903
O -2.8906 1.8958 2.4791
C 1.5301 0.8050 0.3737
H 2.9817 -0.9536 0.0797
O -2.7457 1.1810 -0.1524
C -3.3079 2.6627 1.6622
H -0.1349 -5.7972 -2.1396
H -1.2506 -4.4995 -1.6007
H 5.5500 -0.3569 0.8645
C -0.3488 -4.7338 -2.1538
C 1.2071 -1.3992 -0.4664
C -0.7370 -0.0347 -0.3934
C -3.3936 2.3810 0.1591
O 4.6650 0.0104 0.7959
C 0.3482 -2.3830 -0.9987
N -1.4944 -1.0000 -0.8845
C 2.5059 1.3870 0.7938
N 4.8288 1.3068 1.2829
S 1.0601 -3.9342 -1.3962
O -3.7833 3.8866 1.9174
F -4.6933 2.1943 -0.1652
Cl -0.6163 -4.2543 -3.8458
H -3.7402 4.0153 2.8736
H -2.9896 3.2118 -0.4157
H 3.7639 2.9694 1.6240
N -0.9441 -2.1765 -1.1929
C 3.7172 1.9542 1.2609
O -0.8150 2.2749 0.1791
O 2.4891 -1.7072 -0.2926

## O=C(OC(F)F)c1nncs1, C4H2F2N2O2S

Rotational constants (GHz): 2.571, 0.505, 0.443

13
O=C(OC(F)F)c1nncs1
O -0.1865 -1.3637 -1.2772
N 0.6626 0.3917 2.8498
C 0.9093 -0.8827 2.9927
S 0.6950 -1.8300 1.5868
C -0.7839 0.9484 -2.4005
O -0.4001 0.8776 -1.0627
H 1.2250 -1.3069 3.9318
H -1.4204 0.1195 -2.6912
C -0.1280 -0.3640 -0.6150
N 0.2811 0.6925 1.5788
F 0.3095 0.9699 -3.1694
C 0.2527 -0.3618 0.8140
F -1.4162 2.1096 -2.5379